## Computed bond dissociation enthalpy by substituent (gas phase, 298.15 K, from a machine-learned potential, ±0.02 eV)

| substituent | molecule | product | bond dissociation enthalpy (eV) |
| --- | --- | --- | --- |
| acetoxy | CC(=O)OCCCCCC#N | CC(=O)OCCCC[CH]C#N + [H] | 4.004 |
| ethyl | CCCCCCCC#N | CCCCCC[CH]C#N + [H] | 4.008 |
| benzyl | N#CCCCCCCc1ccccc1 | N#C[CH]CCCCCc1ccccc1 + [H] | 4.016 |
| aminomethyl | N#CCCCCCCN | N#C[CH]CCCCCN + [H] | 4.018 |
| dimethylamino | CN(C)CCCCCC#N | CN(C)CCCC[CH]C#N + [H] | 4.022 |
| methoxy | COCCCCCC#N | COCCCC[CH]C#N + [H] | 4.037 |
| isopropyl | CC(C)CCCCCC#N | CC(C)CCCC[CH]C#N + [H] | 4.040 |
| hydroxy | N#CCCCCCO | N#C[CH]CCCCO + [H] | 4.043 |
| acetyl | CC(=O)CCCCCC#N | CC(=O)CCCC[CH]C#N + [H] | 4.043 |
| carboxy | N#CCCCCCC(=O)O | N#C[CH]CCCCC(=O)O + [H] | 4.048 |
| mercapto | N#CCCCCCS | N#C[CH]CCCCS + [H] | 4.050 |
| tert-butyl | CC(C)(C)CCCCCC#N | CC(C)(C)CCCC[CH]C#N + [H] | 4.070 |

| substituent | molecule | product | bond dissociation enthalpy (eV) |
| --- | --- | --- | --- |
| vinyl | C=CCCNC(C)=O | C=C[CH]CNC(C)=O + [H] | 3.784 |
| 4-chlorophenyl | CC(=O)NCCc1ccc(Cl)cc1 | CC(=O)NC[CH]c1ccc(Cl)cc1 + [H] | 3.858 |
| ethynyl | C#CCCNC(C)=O | C#C[CH]CNC(C)=O + [H] | 3.940 |
| carboxy | CC(=O)NCCC(=O)O | CC(=O)NC[CH]C(=O)O + [H] | 4.188 |
| 2-oxopropyl | CC(=O)CCCNC(C)=O | CC(=O)C[CH]CNC(C)=O + [H] | 4.301 |
| chloro | CC(=O)NCCCl | CC(=O)NC[CH]Cl + [H] | 4.303 |
| methyl | CCCNC(C)=O | C[CH]CNC(C)=O + [H] | 4.303 |
| benzyl | CC(=O)NCCCc1ccccc1 | CC(=O)NC[CH]Cc1ccccc1 + [H] | 4.318 |
| acetoxy | CC(=O)NCCOC(C)=O | CC(=O)NC[CH]OC(C)=O + [H] | 4.343 |
| cyanomethyl | CC(=O)NCCCC#N | CC(=O)NC[CH]CC#N + [H] | 4.356 |
| propargyl | C#CCCCNC(C)=O | C#CC[CH]CNC(C)=O + [H] | 4.378 |
| H | CCNC(C)=O | [CH2]CNC(C)=O + [H] | 4.430 |

| substituent | molecule | product | bond dissociation enthalpy (eV) |
| --- | --- | --- | --- |
| dimethylamino | CSC(NC(=O)c1ccccc1)N(C)C | CSC(N[C]=O)N(C)C + [c]1ccccc1 | 4.383 |
| ethyl | CCC(NC(=O)c1ccccc1)SC | CCC(N[C]=O)SC + [c]1ccccc1 | 4.390 |
| tert-butyl | CSC(NC(=O)c1ccccc1)C(C)(C)C | CSC(N[C]=O)C(C)(C)C + [c]1ccccc1 | 4.397 |
| methylthio | CSC(NC(=O)c1ccccc1)SC | CSC(N[C]=O)SC + [c]1ccccc1 | 4.403 |
| mercapto | CSC(S)NC(=O)c1ccccc1 | CSC(S)N[C]=O + [c]1ccccc1 | 4.420 |
| chloro | CSC(Cl)NC(=O)c1ccccc1 | CSC(Cl)N[C]=O + [c]1ccccc1 | 4.438 |
| formyl | CSC(C=O)NC(=O)c1ccccc1 | CSC(C=O)N[C]=O + [c]1ccccc1 | 4.440 |
| bromo | CSC(Br)NC(=O)c1ccccc1 | CSC(Br)N[C]=O + [c]1ccccc1 | 4.447 |
| acetoxy | CSC(NC(=O)c1ccccc1)OC(C)=O | CSC(N[C]=O)OC(C)=O + [c]1ccccc1 | 4.448 |
| cyano | CSC(C#N)NC(=O)c1ccccc1 | CSC(C#N)N[C]=O + [c]1ccccc1 | 4.460 |
| carboxy | CSC(NC(=O)c1ccccc1)C(=O)O | CSC(N[C]=O)C(=O)O + [c]1ccccc1 | 4.474 |
| nitro | CSC(NC(=O)c1ccccc1)[N+](=O)[O-] | CSC(N[C]=O)[N+](=O)[O-] + [c]1ccccc1 | 4.506 |